# Calculated conformers (gas phase, atoms numbered as in the SMILES, hydrogens last, from a machine-learned potential, ±0.4 kJ/mol)

## CC(=O)O[C@H](O)C(=O)OCCl

conformer	shape	ΔE (kJ/mol)
1	C1-C2-O4-C5 175°; C2-O4-C5-O6 -95°; O4-C5-O6-H16 -85°; O4-C5-C7-O8 103°; C5-C7-O9-C10 175°; hydrogen bond O6-H···O8 2.20 Å	0.0
2	C1-C2-O4-C5 175°; C2-O4-C5-O6 -90°; O4-C5-O6-H16 -88°; O4-C5-C7-O8 104°; C5-C7-O9-C10 179°; hydrogen bond O6-H···O8 2.18 Å	0.8
3	C1-C2-O4-C5 -179°; C2-O4-C5-O6 72°; O4-C5-O6-H16 -93°; O4-C5-C7-O8 139°; C5-C7-O9-C10 179°	3.4
4	C1-C2-O4-C5 -180°; C2-O4-C5-O6 68°; O4-C5-O6-H16 -79°; O4-C5-C7-O8 -42°; C5-C7-O9-C10 -179°; hydrogen bond O6-H···O3 2.29 Å	5.9
5	C1-C2-O4-C5 -179°; C2-O4-C5-O6 -68°; O4-C5-O6-H16 74°; O4-C5-C7-O8 4°; C5-C7-O9-C10 179°; hydrogen bond O6-H···O3 2.19 Å	6.1

## CC(=O)O[C@H](O)C(=O)OCN(C)C

conformer	shape	ΔE (kJ/mol)
1	C1-C2-O4-C5 175°; C2-O4-C5-O6 -89°; O4-C5-O6-H18 -89°; O4-C5-C7-O8 102°; C5-C7-O9-C10 173°; hydrogen bond O6-H···O8 2.13 Å	0.0
2	C1-C2-O4-C5 178°; C2-O4-C5-O6 -124°; O4-C5-O6-H18 -93°; O4-C5-C7-O8 105°; C5-C7-O9-C10 176°; hydrogen bond O6-H···O8 2.12 Å	3.4
3	C1-C2-O4-C5 175°; C2-O4-C5-O6 -128°; O4-C5-O6-H18 -92°; O4-C5-C7-O8 105°; C5-C7-O9-C10 177°; hydrogen bond O6-H···O8 2.12 Å	3.6
4	C1-C2-O4-C5 -178°; C2-O4-C5-O6 179°; O4-C5-O6-H18 -69°; O4-C5-C7-O8 51°; C5-C7-O9-C10 179°	9.8
5	C1-C2-O4-C5 -178°; C2-O4-C5-O6 178°; O4-C5-O6-H18 -62°; O4-C5-C7-O8 -145°; C5-C7-O9-C10 179°	17.0

## CC(=O)OCOC(=O)[C@H](O)C1CC1

conformer	shape	ΔE (kJ/mol)
1	C1-C2-O4-C5 -177°; C2-O4-C5-O6 79°; O4-C5-O6-C7 78°; C5-O6-C7-O8 6°; O6-C7-C9-O10 -174°; hydrogen bond O10-H···O8 2.06 Å	0.0
2	C1-C2-O4-C5 178°; C2-O4-C5-O6 -81°; O4-C5-O6-C7 -82°; C5-O6-C7-O8 -2°; O6-C7-C9-O10 -175°; hydrogen bond O10-H···O8 2.05 Å	1.6
3	C1-C2-O4-C5 178°; C2-O4-C5-O6 -81°; O4-C5-O6-C7 -82°; C5-O6-C7-O8 -2°; O6-C7-C9-O10 -170°; hydrogen bond O10-H···O8 2.07 Å	5.4
4	C1-C2-O4-C5 179°; C2-O4-C5-O6 -79°; O4-C5-O6-C7 172°; C5-O6-C7-O8 4°; O6-C7-C9-O10 -148°	9.3
5	C1-C2-O4-C5 177°; C2-O4-C5-O6 -75°; O4-C5-O6-C7 -80°; C5-O6-C7-O8 -8°; O6-C7-C9-O10 25°	9.4

## CC(=O)OCOC(=O)[C@H](O)C=O

conformer	shape	ΔE (kJ/mol)
1	C1-C2-O4-C5 174°; C2-O4-C5-O6 -70°; O4-C5-O6-C7 118°; C5-O6-C7-O8 24°; O6-C7-C9-O10 -172°; hydrogen bond O10-H···O8 2.07 Å	0.0
2	C1-C2-O4-C5 -179°; C2-O4-C5-O6 78°; O4-C5-O6-C7 81°; C5-O6-C7-O8 4°; O6-C7-C9-O10 -169°; hydrogen bond O10-H···O12 2.07 Å	2.2
3	C1-C2-O4-C5 179°; C2-O4-C5-O6 -84°; O4-C5-O6-C7 -80°; C5-O6-C7-O8 0°; O6-C7-C9-O10 -172°; hydrogen bond O10-H···O8 2.06 Å	5.7
4	C1-C2-O4-C5 -178°; C2-O4-C5-O6 80°; O4-C5-O6-C7 -171°; C5-O6-C7-O8 -3°; O6-C7-C9-O10 -176°; hydrogen bond O10-H···O8 2.04 Å	6.9
5	C1-C2-O4-C5 -177°; C2-O4-C5-O6 175°; O4-C5-O6-C7 -80°; C5-O6-C7-O8 0°; O6-C7-C9-O10 -173°; hydrogen bond O10-H···O8 2.06 Å	9.1

## CC(=O)OCOC(=O)[C@H](O)F

conformer	shape	ΔE (kJ/mol)
1	C1-C2-O4-C5 179°; C2-O4-C5-O6 -83°; O4-C5-O6-C7 -81°; C5-O6-C7-O8 1°; O6-C7-C9-O10 -161°; hydrogen bond O10-H···O8 2.18 Å	0.0
2	C1-C2-O4-C5 -178°; C2-O4-C5-O6 81°; O4-C5-O6-C7 -177°; C5-O6-C7-O8 0°; O6-C7-C9-O10 -163°; hydrogen bond O10-H···O8 2.15 Å	2.2
3	C1-C2-O4-C5 177°; C2-O4-C5-O6 -83°; O4-C5-O6-C7 163°; C5-O6-C7-O8 4°; O6-C7-C9-O10 -162°; hydrogen bond O10-H···O8 2.16 Å	4.2
4	C1-C2-O4-C5 -177°; C2-O4-C5-O6 -179°; O4-C5-O6-C7 -80°; C5-O6-C7-O8 0°; O6-C7-C9-O10 -162°; hydrogen bond O10-H···O8 2.18 Å	4.5
5	C1-C2-O4-C5 178°; C2-O4-C5-O6 -79°; O4-C5-O6-C7 -84°; C5-O6-C7-O8 -5°; O6-C7-C9-O10 39°	5.3

## CC(=O)OCOC(=O)C(O)O

conformer	shape	ΔE (kJ/mol)
1	C1-C2-O4-C5 176°; C2-O4-C5-O6 -82°; O4-C5-O6-C7 -80°; C5-O6-C7-O8 -6°; O6-C7-C9-O10 158°	0.0
2	C1-C2-O4-C5 -178°; C2-O4-C5-O6 69°; O4-C5-O6-C7 -118°; C5-O6-C7-O8 -21°; O6-C7-C9-O10 167°; hydrogen bond O10-H···O8 2.10 Å	0.8
3	C1-C2-O4-C5 177°; C2-O4-C5-O6 -82°; O4-C5-O6-C7 -81°; C5-O6-C7-O8 0°; O6-C7-C9-O10 -155°; hydrogen bond O10-H···O8 2.12 Å	3.6
4	C1-C2-O4-C5 178°; C2-O4-C5-O6 -81°; O4-C5-O6-C7 -177°; C5-O6-C7-O8 0°; O6-C7-C9-O10 -77°; hydrogen bond O11-H···O8 2.09 Å	6.0
5	C1-C2-O4-C5 177°; C2-O4-C5-O6 -179°; O4-C5-O6-C7 80°; C5-O6-C7-O8 0°; O6-C7-C9-O10 159°; hydrogen bond O10-H···O8 2.11 Å	7.5